## Reaction enthalpies from bond strengths, calculated (gas phase, 298.15 K, bond dissociation enthalpies in kcal/mol, from a machine-learned potential, ±0.5 kcal/mol)

COc1cnsc1 + chlorine (ClCl) → COc1csnc1Cl + hydrogen chloride (Cl)
Broken: C-H in COc1cnsc1 111.7, Cl-Cl in chlorine (ClCl) 57.8
Formed: C-Cl in COc1csnc1Cl 94.8, H-Cl in hydrogen chloride (Cl) 103.0
ΔH = 169.5 - 197.8 = -28.3 kcal/mol

Clc1ccc[nH]1 + chlorine (ClCl) → Clc1ccc(Cl)[nH]1 + hydrogen chloride (Cl)
Broken: C-H in Clc1ccc[nH]1 120.1, Cl-Cl in chlorine (ClCl) 57.8
Formed: C-Cl in Clc1ccc(Cl)[nH]1 101.3, H-Cl in hydrogen chloride (Cl) 103.0
ΔH = 177.9 - 204.3 = -26.4 kcal/mol

COC(=O)c1ccc2ccc(C(C)C)cc2n1 + bromine (BrBr) → CC(C)Br + COC(=O)c1ccc2ccc(Br)cc2n1
Broken: C-C in COC(=O)c1ccc2ccc(C(C)C)cc2n1 101.5, Br-Br in bromine (BrBr) 46.0
Formed: C-Br in CC(C)Br 71.2, C-Br in COC(=O)c1ccc2ccc(Br)cc2n1 81.9
ΔH = 147.5 - 153.1 = -5.6 kcal/mol

COP(=O)(OC)OCCCCCl + chlorine (ClCl) → ClCCCl + COP(=O)(OC)OCCCl
Broken: C-C in COP(=O)(OC)OCCCCCl 92.4, Cl-Cl in chlorine (ClCl) 57.8
Formed: C-Cl in ClCCCl 83.6, C-Cl in COP(=O)(OC)OCCCl 85.5
ΔH = 150.2 - 169.1 = -18.9 kcal/mol